**Computed proton affinities (gas phase, 298.15 K, from a machine-learned potential, ±0.6 kcal/mol)**

C#CC1(C(C)c2cnccn2)CCCC(NO)C1:

| ion formed | atom | proton affinity (kcal/mol) |
| --- | --- | --- |
| C#CC1(C(C)c2cncc[nH+]2)CCCC(NO)C1 | N | 223.7 |
| C#CC1(C(C)c2c[nH+]ccn2)CCCC(NO)C1 | N | 220.4 |

C#CC(O)C(c1nnon1)c1nnon1:

| ion formed | atom | proton affinity (kcal/mol) |
| --- | --- | --- |
| C#CC(O)C(c1nnon1)c1non[nH+]1 | N | 186.4 |
| C#CC([OH2+])C(c1nnon1)c1nnon1 | O | 185.9 |
| C#CC(O)C(c1nnon1)c1nno[nH+]1 | N | 183.9 |
| C#CC(O)C(c1nnon1)c1n[nH+]on1 | N | 171.0 |

Oc1cc(CCl)ccn1:

| ion formed | atom | proton affinity (kcal/mol) |
| --- | --- | --- |
| Oc1cc(CCl)cc[nH+]1 | N | 217.5 |
| [OH2+]c1cc(CCl)ccn1 | O | 175.8 |

COC(=O)c1c[nH]c(C)n1:

| ion formed | atom | proton affinity (kcal/mol) |
| --- | --- | --- |
| COC(=O)c1c[nH]c(C)[nH+]1 | N | 230.4 |
| COC(=[OH+])c1c[nH]c(C)n1 | O | 217.8 |
| C[OH+]C(=O)c1c[nH]c(C)n1 | O | 199.5 |

CC(=O)OCOc1cccc(C(N)=O)c1:

| ion formed | atom | proton affinity (kcal/mol) |
| --- | --- | --- |
| CC(=O)OCOc1cccc(C(N)=[OH+])c1 | O | 219.8 |
| CC(=O)OC[OH+]c1cccc(C(N)=O)c1 | O | 192.9 |
| CC(=O)[OH+]COc1cccc(C(N)=O)c1 | O | 184.1 |

OCC=Cc1cccc(Cl)c1:

| ion formed | atom | proton affinity (kcal/mol) |
| --- | --- | --- |
| [OH2+]CC=Cc1cccc(Cl)c1 | O | 190.8 |

C#CCOc1cccc(C(F)(F)F)c1:

| ion formed | atom | proton affinity (kcal/mol) |
| --- | --- | --- |
| C#CC[OH+]c1cccc(C(F)(F)F)c1 | O | 181.2 |

CN(C)CC#CCCl:

| ion formed | atom | proton affinity (kcal/mol) |
| --- | --- | --- |
| C[NH+](C)CC#CCCl | N | 225.5 |

CCNc1cc(OCC)nc(C(F)(F)F)n1:

| ion formed | atom | proton affinity (kcal/mol) |
| --- | --- | --- |
| CCNc1cc(OCC)[nH+]c(C(F)(F)F)n1 | N | 224.3 |
| CCNc1cc(OCC)nc(C(F)(F)F)[nH+]1 | N | 221.6 |
| CC[NH2+]c1cc(OCC)nc(C(F)(F)F)n1 | N | 207.7 |
| CCNc1cc([OH+]CC)nc(C(F)(F)F)n1 | O | 185.0 |

C=CCS(=O)(=O)NCC:

| ion formed | atom | proton affinity (kcal/mol) |
| --- | --- | --- |
| C=CCS(=O)(=[OH+])NCC | O | 196.7 |